# Calculated bond dissociation enthalpies of CSc1ccc2cccc(N)c2c1 (gas phase, 298.15 K, ±2 kJ/mol)

| bond | radicals formed | bond dissociation enthalpy (kJ/mol) |
| --- | --- | --- |
| C-H | CSc1ccc2[c]ccc(N)c2c1 + [H] | 477 |
| C-H | CSc1ccc2cc[c]c(N)c2c1 + [H] | 474 |
| C-H | CSc1c[c]c2cccc(N)c2c1 + [H] | 472 |
| C-H | CSc1ccc2c[c]cc(N)c2c1 + [H] | 471 |
| C-H | CSc1[c]cc2cccc(N)c2c1 + [H] | 469 |
| C-H | CSc1[c]c2c(N)cccc2cc1 + [H] | 461 |
| C-N | CSc1ccc2ccc[c]c2c1 + [NH2] | 431 |
| C-H | [CH2]Sc1ccc2cccc(N)c2c1 + [H] | 389 |
| C-S | C[S] + Nc1cccc2cc[c]cc12 | 361 |
| N-H | CSc1ccc2cccc([NH])c2c1 + [H] | 355 |
| C-S | [CH3] + Nc1cccc2ccc([S])cc12 | 271 |